Geometry, calculated (isolated molecules, Å, at the energy minimum)

43
C13H22N4O2S2
H -3.639 -1.047 -0.241
H 0.654 0.175 0.298
C 0.920 -2.664 -1.626
C -0.010 0.220 1.164
H 2.746 -0.068 0.867
H 1.954 3.628 0.354
C -1.633 1.804 -0.019
H -3.716 1.513 -0.494
H -0.216 3.654 1.050
H 0.497 2.857 2.430
C 0.288 2.738 1.367
H -1.359 1.587 2.076
H 1.527 2.074 -0.305
C -1.491 -1.100 -0.382
H -2.984 -0.348 -1.709
H -0.750 -0.686 -1.072
N 2.637 -1.401 -2.003
H -1.781 -0.914 1.757
N 2.088 -1.770 -3.165
H 3.440 0.222 2.457
H -1.919 2.857 -0.010
H 2.793 2.560 2.431
C 2.643 0.524 1.777
N -0.028 -3.352 -0.858
H -3.233 0.871 1.051
C -2.918 0.968 0.010
N 1.915 -1.935 -1.056
O -2.289 -3.569 0.085
C -2.835 -0.420 -0.632
C -0.955 -0.980 1.047
C -0.710 1.579 1.192
S -1.595 -2.804 -0.897
H 2.500 -1.451 -4.024
H 0.421 -2.973 -3.788
O -1.986 -2.815 -2.270
C 2.750 2.014 1.485
C 1.014 -2.570 -2.990
C 1.633 2.624 0.634
S 1.109 -0.005 2.585
H -0.388 -1.869 1.318
H 3.707 2.176 0.981
H -1.086 1.650 -0.956
H 0.282 -3.555 0.083
SMILES: O=S(=O)(Nc1c[nH]nn1)[C@H]1CCC[C@@H]2CCCCS[C@H]2C1

29
C9H17NO2
H 2.578 -3.168 -0.218
H -3.288 -1.311 1.408
H 1.715 1.136 -2.165
C 2.426 -2.098 -0.130
H 1.549 2.852 -2.622
C 0.757 -0.679 0.724
C 1.766 2.165 -1.811
H -1.532 0.743 -0.003
H -0.813 -1.649 1.743
H 2.777 2.315 -1.434
H 3.211 -1.643 0.468
H -3.864 -0.000 0.377
H -0.623 0.045 2.181
H -1.889 -2.238 -0.548
C 0.766 2.356 -0.705
C -1.716 -1.206 -0.860
O 1.159 -1.948 0.507
H 2.419 -1.628 -1.111
H -0.765 -1.175 -1.392
O -0.216 3.054 -0.829
C -1.716 -0.276 0.346
C 1.045 1.643 0.611
C -3.065 -0.303 1.053
N 1.505 0.290 0.384
C -0.612 -0.654 1.344
H 0.151 1.737 1.229
H -3.076 0.368 1.912
H -2.502 -0.925 -1.559
H 1.853 2.197 1.099
SMILES: CO/C(CC(C)C)=N/CC(C)=O

25
C9H14OSi
C 2.269 3.112 -1.868
C 1.575 0.628 -0.806
H 3.234 2.721 -1.541
C -3.016 -1.536 0.296
C 1.194 -0.583 -0.227
H -2.719 -0.596 -0.167
Si -1.570 -2.708 0.389
H -1.068 -3.001 -0.972
C -0.275 0.566 1.261
C 0.088 1.777 0.699
H -3.402 -1.316 1.292
H -3.828 -1.965 -0.291
C -0.168 -1.957 1.391
H 2.371 4.162 -2.121
H -0.331 2.708 1.053
O 1.314 3.051 -0.829
C 1.018 1.815 -0.341
H 1.635 -1.499 -0.600
H -1.990 -3.985 1.010
H -0.995 0.554 2.070
C 0.272 -0.641 0.812
H 1.934 2.558 -2.747
H -0.505 -1.825 2.422
H 2.299 0.626 -1.605
H 0.664 -2.664 1.417
SMILES: COc1ccc(C[SiH2]C)cc1